Heats of reaction, calculated (isolated molecules, 298.15 K, machine-learned potential, ±3 kJ/mol)

reaction: heat of reaction (kJ/mol)
NC(=O)CC=NCS + C (methane) ⇌ CCC=NCS + NC=O (formamide): 37
NC(=O)CC=NCc1ccccc1 + O (water) ⇌ N (ammonia) + O=C(O)CC=NCc1ccccc1: 7
NC(=O)CN=CCC(=O)O ⇌ CC=NCC(N)=O + O=C=O (carbon dioxide): -37
NC(=O)CN=CCC(F)(F)F + ClCl (chlorine) ⇌ NC(=O)C(Cl)N=CCC(F)(F)F + Cl (hydrogen chloride): -109
NC(=O)CN=CCC1CC1 + [H][H] (hydrogen) ⇌ NC(=O)CNCCC1CC1: -84
NCC=NCC(F)(F)F + C (methane) ⇌ CC(F)(F)F + CN=CCN: 2
NCC=NCC(N)=O + [H][H] (hydrogen) ⇌ NCCNCC(N)=O: -88
NCC=NCC1CC1 + ClCl (chlorine) ⇌ NCC=NC(Cl)C1CC1 + Cl (hydrogen chloride): -138
NCC=NCCN + C (methane) ⇌ C=NCCN + CCN (ethylamine): 35
NCC=NCCO + [H][H] (hydrogen) ⇌ NCCNCCO: -86
NCCC=NCBr + ClCl (chlorine) ⇌ NC(Cl)CC=NCBr + Cl (hydrogen chloride): -149
NCCC=NCC(F)(F)F + C (methane) ⇌ CCC=NCC(F)(F)F + CN (methylamine): 24